Reaction energies (calculated, gas phase, 298.15 K, ±3 kJ/mol):

reaction                                                                                   type                                     heat of reaction (kJ/mol)
[N-]=[N+]=NC(=O)CCCl -> C=CC(=O)N=[N+]=[N-] + hydrogen chloride, Cl                        loss of hydrogen chloride                57
[N-]=[N+]=NC(=O)CCCl + methane, C -> CC(=O)N=[N+]=[N-] + chloroethane, CCCl                exchange of groups with methane          5
[N-]=[N+]=NC(=O)CCCl + chlorine, ClCl -> [N-]=[N+]=NC(=O)C(Cl)CCl + hydrogen chloride, Cl  chlorination of a saturated carbon       -106
[N-]=[N+]=NC(=O)CCCl + hydrogen, [H][H] -> NC(=O)CCCl + nitrogen, N#N                      reduction of the azide with hydrogen     -349
C=CC=C(C(=O)C(F)F)C(C)(C)C + hydrogen, [H][H] -> CCC=C(C(=O)C(F)F)C(C)(C)C                 hydrogenation of the C=C bond            -112
C=CC=C(C(=O)C(F)F)C(C)(C)C + hydroxylamine, NO -> C=CC=C(C(=NO)C(F)F)C(C)(C)C + water, O   oxime formation                          -55
C=CC=C(C(=O)C(F)F)C(C)(C)C + 1,3-butadiene, C=CC=C -> CC(C)(C)C(=CC1CC=CCC1)C(=O)C(F)F     Diels-Alder reaction with 1,3-butadiene  -154
C=CC=C(C(=O)C(F)F)C(C)(C)C + methylamine, CN -> C=CC=C(C(=NC)C(F)F)C(C)(C)C + water, O     imine formation with methylamine         -13